Electron affinities of radicals, computed (gas phase, 298.15 K, machine-learned potential, ±0.5 kcal/mol)

| radical | anion | electron affinity (kcal/mol) |
| --- | --- | --- |
| Cc1cncc(C([O])=O)c1 | Cc1cncc(C(=O)[O-])c1 | 87.7 |
| Cc1cncc(C[NH])c1 | Cc1cncc(C[NH-])c1 | 28.3 |